**Bond dissociation enthalpy by substituent, calculated (gas phase, 298.15 K, from a machine-learned potential, ±0.5 kcal/mol)**

{"substituent": "acetoxy", "molecule": "CC(=O)OCC(N)CC(C)C", "product": "CC(=O)O[CH]C(N)CC(C)C + [H]", "bond_dissociation_enthalpy_kcal_per_mol": 99.3}
{"substituent": "methylthio", "molecule": "CSCC(N)CC(C)C", "product": "CS[CH]C(N)CC(C)C + [H]", "bond_dissociation_enthalpy_kcal_per_mol": 94.4}
{"substituent": "hydroxymethyl", "molecule": "CC(C)CC(N)CCO", "product": "CC(C)CC(N)[CH]CO + [H]", "bond_dissociation_enthalpy_kcal_per_mol": 100.2}
{"substituent": "trifluoromethyl", "molecule": "CC(C)CC(N)CC(F)(F)F", "product": "CC(C)CC(N)[CH]C(F)(F)F + [H]", "bond_dissociation_enthalpy_kcal_per_mol": 102.1}
{"substituent": "carbamoyl", "molecule": "CC(C)CC(N)CC(N)=O", "product": "CC(C)CC(N)[CH]C(N)=O + [H]", "bond_dissociation_enthalpy_kcal_per_mol": 96.4}
{"substituent": "benzyl", "molecule": "CC(C)CC(N)CCc1ccccc1", "product": "CC(C)CC(N)[CH]Cc1ccccc1 + [H]", "bond_dissociation_enthalpy_kcal_per_mol": 99.1}
{"substituent": "formyl", "molecule": "CC(C)CC(N)CC=O", "product": "CC(C)CC(N)[CH]C=O + [H]", "bond_dissociation_enthalpy_kcal_per_mol": 92.2}
{"substituent": "ethynyl", "molecule": "C#CCC(N)CC(C)C", "product": "C#C[CH]C(N)CC(C)C + [H]", "bond_dissociation_enthalpy_kcal_per_mol": 90.0}
{"substituent": "methoxycarbonyl", "molecule": "COC(=O)CC(N)CC(C)C", "product": "COC(=O)[CH]C(N)CC(C)C + [H]", "bond_dissociation_enthalpy_kcal_per_mol": 94.7}
{"substituent": "ethyl", "molecule": "CCCC(N)CC(C)C", "product": "CC[CH]C(N)CC(C)C + [H]", "bond_dissociation_enthalpy_kcal_per_mol": 99.2}
{"substituent": "hydroxy", "molecule": "CC(C)CC(N)CO", "product": "CC(C)CC(N)[CH]O + [H]", "bond_dissociation_enthalpy_kcal_per_mol": 94.6}
{"substituent": "H", "molecule": "CC(C)CC(C)N", "product": "[CH2]C(N)CC(C)C + [H]", "bond_dissociation_enthalpy_kcal_per_mol": 102.0}
{"substituent": "mercapto", "molecule": "CC(C)CC(N)CS", "product": "CC(C)CC(N)[CH]S + [H]", "bond_dissociation_enthalpy_kcal_per_mol": 94.5}
{"substituent": "methyl", "molecule": "CCC(N)CC(C)C", "product": "C[CH]C(N)CC(C)C + [H]", "bond_dissociation_enthalpy_kcal_per_mol": 98.9}
{"substituent": "methylsulfonyl", "molecule": "CC(C)CC(N)CS(C)(=O)=O", "product": "CC(C)CC(N)[CH]S(C)(=O)=O + [H]", "bond_dissociation_enthalpy_kcal_per_mol": 99.6}
{"substituent": "fluoro", "molecule": "CC(C)CC(N)CF", "product": "CC(C)CC(N)[CH]F + [H]", "bond_dissociation_enthalpy_kcal_per_mol": 100.5}
{"substituent": "chloro", "molecule": "CC(C)CC(N)CCl", "product": "CC(C)CC(N)[CH]Cl + [H]", "bond_dissociation_enthalpy_kcal_per_mol": 98.4}
{"substituent": "aminomethyl", "molecule": "CC(C)CC(N)CCN", "product": "CC(C)CC(N)[CH]CN + [H]", "bond_dissociation_enthalpy_kcal_per_mol": 99.3}
{"substituent": "dimethylamino", "molecule": "CC(C)CC(N)CN(C)C", "product": "CC(C)CC(N)[CH]N(C)C + [H]", "bond_dissociation_enthalpy_kcal_per_mol": 93.9}
{"substituent": "carboxy", "molecule": "CC(C)CC(N)CC(=O)O", "product": "CC(C)CC(N)[CH]C(=O)O + [H]", "bond_dissociation_enthalpy_kcal_per_mol": 96.5}
{"substituent": "methoxy", "molecule": "COCC(N)CC(C)C", "product": "CO[CH]C(N)CC(C)C + [H]", "bond_dissociation_enthalpy_kcal_per_mol": 96.1}
{"substituent": "bromo", "molecule": "CC(C)CC(N)CBr", "product": "CC(C)CC(N)[CH]Br + [H]", "bond_dissociation_enthalpy_kcal_per_mol": 98.8}
{"substituent": "acetyl", "molecule": "CC(=O)CC(N)CC(C)C", "product": "CC(=O)[CH]C(N)CC(C)C + [H]", "bond_dissociation_enthalpy_kcal_per_mol": 94.5}
{"substituent": "cyano", "molecule": "CC(C)CC(N)CC#N", "product": "CC(C)CC(N)[CH]C#N + [H]", "bond_dissociation_enthalpy_kcal_per_mol": 93.7}
{"substituent": "nitro", "molecule": "CC(C)CC(N)C[N+](=O)[O-]", "product": "CC(C)CC(N)[CH][N+](=O)[O-] + [H]", "bond_dissociation_enthalpy_kcal_per_mol": 96.6}
{"substituent": "acetamido", "molecule": "CC(=O)NCC(N)CC(C)C", "product": "CC(=O)N[CH]C(N)CC(C)C + [H]", "bond_dissociation_enthalpy_kcal_per_mol": 92.9}
{"substituent": "tert-butyl", "molecule": "CC(C)CC(N)CC(C)(C)C", "product": "CC(C)CC(N)[CH]C(C)(C)C + [H]", "bond_dissociation_enthalpy_kcal_per_mol": 98.6}
{"substituent": "vinyl", "molecule": "C=CCC(N)CC(C)C", "product": "C=C[CH]C(N)CC(C)C + [H]", "bond_dissociation_enthalpy_kcal_per_mol": 84.6}
{"substituent": "phenyl", "molecule": "CC(C)CC(N)Cc1ccccc1", "product": "CC(C)CC(N)[CH]c1ccccc1 + [H]", "bond_dissociation_enthalpy_kcal_per_mol": 89.2}
{"substituent": "amino", "molecule": "CC(C)CC(N)CN", "product": "CC(C)CC(N)[CH]N + [H]", "bond_dissociation_enthalpy_kcal_per_mol": 91.1}
{"substituent": "isopropyl", "molecule": "CC(C)CC(N)CC(C)C", "product": "CC(C)[CH]C(N)CC(C)C + [H]", "bond_dissociation_enthalpy_kcal_per_mol": 99.5}
{"substituent": "cyclopropyl", "molecule": "CC(C)CC(N)CC1CC1", "product": "CC(C)CC(N)[CH]C1CC1 + [H]", "bond_dissociation_enthalpy_kcal_per_mol": 98.5}